## Calculated electron affinities of radicals (isolated molecules, 298.15 K, ±0.4 kcal/mol)

radical: anion | electron affinity (kcal/mol)
CC(C)C(C)[CH]C#N: CC(C)C(C)[CH-]C#N | 33.1
CC(C)C(C)C[S]: CC(C)C(C)C[S-] | 48.0